# Enthalpies of isomers, calculated (isolated molecules, 298.15 K)

## C14H17FO2S (±1.2 kJ/mol)

isomer                                       enthalpy above the lowest of these (kJ/mol)
C=C[C@H](C[C@H](C=C)S(C)(=O)=O)c1ccc(F)cc1   0.0
C=C[C@@H](C[C@H](C=C)S(C)(=O)=O)c1ccc(F)cc1  3.2

## C11H7N3OS (±3 kJ/mol)

isomer                      enthalpy above the lowest of these (kJ/mol)
C#Cc1ccc(NC(=O)c2nncs2)cc1  156.0
c1cnc2ccc(Oc3cscn3)nc2c1    0.0
C(#Cc1ccccc1)O/N=C/c1nncs1  444.4

## C9H10O4S (±1 kJ/mol)

isomer                                enthalpy above the lowest of these (kJ/mol)
C[S@@](=O)[C@H](O)/C=C/C(=O)c1ccco1   8.1
C[S@@](=O)[C@H](O)/C=C\C(=O)c1ccco1   0.0
C[S@@](=O)[C@@H](O)/C=C\C(=O)c1ccco1  8.4
C[S@@](=O)[C@@H](O)/C=C/C(=O)c1ccco1  3.5

## C9H17N7O2 (±1.2 kJ/mol)

isomer                                    enthalpy above the lowest of these (kJ/mol)
NC(=O)NN[C@@H]1CCC[C@H](OCc2cn[nH]n2)N1   8.9
NC(=O)NN[C@@H]1CCC[C@@H](OCc2cn[nH]n2)N1  0.0

## C10H14N6O2 (±1.2 kJ/mol)

isomer                                            enthalpy above the lowest of these (kJ/mol)
C[C@@H]1CC[C@@H](N(O)C(=O)Nc2nnc[nH]2)[C@@H]1C#N  13.0
C[C@@H]1CC[C@H](N(O)C(=O)Nc2nnc[nH]2)[C@H]1C#N    8.7
C[C@@H]1CC[C@H](N(O)C(=O)Nc2nnc[nH]2)[C@@H]1C#N   2.5
C[C@@H]1CC[C@@H](N(O)C(=O)Nc2nnc[nH]2)[C@H]1C#N   0.0

## C8H19NOS (±0.9 kJ/mol)

isomer                         enthalpy above the lowest of these (kJ/mol)
C[S@@](=O)C[C@H](CN)C(C)(C)C   2.3
C[S@@](=O)C[C@@H](CN)C(C)(C)C  0.0

## C13H16N2O2S (±1.2 kJ/mol)

isomer                                     enthalpy above the lowest of these (kJ/mol)
C#C[C@@H]1CCCC[C@H](S(=O)(=O)c2ccncn2)C1   0.6
C#C[C@@H]1CCCC[C@@H](S(=O)(=O)c2ccncn2)C1  0.0

## C3H10OSSi (±1.2 kJ/mol)

isomer              enthalpy above the lowest of these (kJ/mol)
OC[C@@H](S)C[SiH3]  198.6
CC[SiH2]OCS         86.4
OCCC[SiH2]S         104.2
OCCSC[SiH3]         211.0
CSC[C@@H](O)[SiH3]  221.5
CCCO[SiH2]S         0.0
C[S@@](=O)CC[SiH3]  255.6
CS[C@@H](O)C[SiH3]  198.0